**Calculated isomers (isolated molecules, 298.15 K, machine-learned potential, ±1.2 kJ/mol)**

C10H10O3:

isomer	ΔH relative to the lowest isomer listed (kJ/mol)
CC(=O)O/C=C\C=C\c1ccco1	0.0
CC(=O)O/C=C/C=C/c1ccco1	0.9
CC(=O)O/C=C\C=C/c1ccco1	6.9
CC(=O)O/C=C/C=C\c1ccco1	7.0

C4H7NO2S:

isomer	ΔH relative to the lowest isomer listed (kJ/mol)
CSCC(=O)/N=C\O	0.0
N=C(CC=O)OCS	65.0
CO[C@](O)(C#N)CS	69.7
C[S@](=O)/C=N\CC=O	191.1

C4H8O2S:

isomer	ΔH relative to the lowest isomer listed (kJ/mol)
CSC/C(O)=C/O	0.0
C=CCS(C)(=O)=O	24.3
COC/C(O)=C/S	45.0
C=C(O)C[S@](C)=O	46.9
C[S@](=O)/C=C/CO	94.5
CS/C=C\COO	273.9

C10H13Cl:

isomer	ΔH relative to the lowest isomer listed (kJ/mol)
C#C[C@H]1C[C@]2(Cl)CCCC[C@H]12	0.0
C#C[C@H]1C[C@@]2(Cl)CCCC[C@@H]12	6.9
C#C[C@H]1C[C@@]2(Cl)CCCC[C@H]12	31.6
C#C[C@H]1C[C@]2(Cl)CCCC[C@@H]12	46.6